Computed bonds broken and formed (isolated molecules, 298.15 K, bond dissociation enthalpies in kJ/mol, from a machine-learned potential, ±3 kJ/mol)

CNc1ccc([Si](C)(C)CC=NO)o1 + ClCl → Cl + CNc1ccc([Si](C)(CCl)CC=NO)o1; broken H-C in CNc1ccc([Si](C)(C)CC=NO)o1 425.3, Cl-Cl in ClCl 242.0; formed H-Cl in Cl 431.1, C-Cl in CNc1ccc([Si](C)(CCl)CC=NO)o1 342.3; ΔH 667.3 - 773.4 = -106.1 kJ/mol